Computed conformers (isolated molecules, atoms numbered as in the SMILES, hydrogens last, machine-learned potential, ±0.4 kJ/mol):

CC(=O)N[C@H]1C[C@@H](S(C)(=O)=O)CCC1=O

conformer	shape	ΔE (kJ/mol)
1	C1-C2-N4-C5 174°; C2-N4-C5-C6 75°; C6-C7-S8-C9 -63°	0.0
2	C1-C2-N4-C5 176°; C2-N4-C5-C6 81°; C6-C7-S8-C9 -169°	6.8
3	C1-C2-N4-C5 173°; C2-N4-C5-C6 80°; C6-C7-S8-C9 58°	7.5
4	C1-C2-N4-C5 175°; C2-N4-C5-C6 75°; C6-C7-S8-C9 -58°	10.5
5	C1-C2-N4-C5 176°; C2-N4-C5-C6 79°; C6-C7-S8-C9 -165°	14.9

N[SiH2]OCC(=O)O

conformer	shape	ΔE (kJ/mol)
1	H8-N1-Si2-O3 -92°; N1-Si2-O3-C4 -102°; Si2-O3-C4-C5 54°; O3-C4-C5-O6 -11°; C4-C5-O7-H14 178°	0.0
2	H8-N1-Si2-O3 80°; N1-Si2-O3-C4 180°; Si2-O3-C4-C5 -180°; O3-C4-C5-O6 -180°; C4-C5-O7-H14 0°; hydrogen bond O7-H···O3 1.91 Å	8.6
3	H8-N1-Si2-O3 -93°; N1-Si2-O3-C4 -77°; Si2-O3-C4-C5 92°; O3-C4-C5-O6 154°; C4-C5-O7-H14 -2°	10.3

COC(=O)[C@H]1CO[C@@H](C(=O)Oc2cncnn2)C1

conformer	shape	ΔE (kJ/mol)
1	C1-O2-C3-O4 2°; O2-C3-C5-C6 69°; O7-C8-C9-O10 11°; C8-C9-O11-C12 -175°; C9-O11-C12-C13 59°	0.0
2	C1-O2-C3-O4 1°; O2-C3-C5-C6 79°; O7-C8-C9-O10 174°; C8-C9-O11-C12 176°; C9-O11-C12-C13 -59°	7.3
3	C1-O2-C3-O4 -3°; O2-C3-C5-C6 -131°; O7-C8-C9-O10 14°; C8-C9-O11-C12 -173°; C9-O11-C12-C13 -69°	8.4
4	C1-O2-C3-O4 -1°; O2-C3-C5-C6 -85°; O7-C8-C9-O10 1°; C8-C9-O11-C12 -178°; C9-O11-C12-C13 -75°	9.1
5	C1-O2-C3-O4 1°; O2-C3-C5-C6 74°; O7-C8-C9-O10 8°; C8-C9-O11-C12 -171°; C9-O11-C12-C13 -48°	9.7